# Computed proton affinity by substituent (isolated molecules, 298.15 K, ±0.5 kcal/mol)

substituent     molecule                product                     proton affinity (kcal/mol)
dihydroxyboryl  OB(O)CC(=S)OCCl         OB(O)CC(=[SH+])OCCl         200.0
4-chlorophenyl  S=C(Cc1ccc(Cl)cc1)OCCl  [SH+]=C(Cc1ccc(Cl)cc1)OCCl  202.1
cyano           N#CCC(=S)OCCl           N#CCC(=[SH+])OCCl           189.4
mercapto        S=C(CS)OCCl             SCC(=[SH+])OCCl             196.0
propynyl        CC#CCC(=S)OCCl          CC#CCC(=[SH+])OCCl          204.2
H               CC(=S)OCCl              CC(=[SH+])OCCl              197.1

substituent     molecule         product              proton affinity (kcal/mol)
formyl          O=CCOCBr         O=CC[OH+]CBr         184.4
cyano           N#CCOCBr         N#CC[OH+]CBr         165.0
methylthio      CSCOCBr          CSC[OH+]CBr          183.9
hydroxymethyl   OCCOCBr          OCC[OH+]CBr          189.6
methylsulfonyl  CS(=O)(=O)COCBr  CS(=O)(=O)C[OH+]CBr  176.6
fluoro          FCOCBr           FC[OH+]CBr           169.6
methoxy         COCOCBr          COC[OH+]CBr          184.6
ethynyl         C#CCOCBr         C#CC[OH+]CBr         179.2

substituent     molecule                product                     proton affinity (kcal/mol)
acetyl          COc1nccc(C(C)=O)n1      COc1nccc(C(C)=O)[nH+]1      219.8
fluoro          COc1nccc(F)n1           COc1nccc(F)[nH+]1           208.9
methylsulfonyl  COc1nccc(S(C)(=O)=O)n1  COc1nccc(S(C)(=O)=O)[nH+]1  212.9
isopropyl       COc1nccc(C(C)C)n1       COc1nccc(C(C)C)[nH+]1       225.5
acetoxy         COc1nccc(OC(C)=O)n1     COc1nccc(OC(C)=O)[nH+]1     222.7
bromo           COc1nccc(Br)n1          COc1nccc(Br)[nH+]1          214.7
methoxy         COc1ccnc(OC)n1          COc1ccnc(OC)[nH+]1          220.4
mercapto        COc1nccc(S)n1           COc1nccc(S)[nH+]1           217.9